**Conformers, computed (isolated molecules, atoms numbered as in the SMILES, hydrogens last, machine-learned potential, ±0.1 kcal/mol)**

CC/C=C/C=C\C=C/OC(F)(F)F:

conformer  shape                                                                                            relative energy (kcal/mol)
1          C1-C2-C3-C4 -118°; C3-C4-C5-C6 -180°; C5-C6-C7-C8 -180°; C7-C8-O9-C10 180°; C8-O9-C10-F11 -180°  0.00
2          C1-C2-C3-C4 0°; C3-C4-C5-C6 180°; C5-C6-C7-C8 -180°; C7-C8-O9-C10 -180°; C8-O9-C10-F11 180°      0.05
3          C1-C2-C3-C4 -116°; C3-C4-C5-C6 -173°; C5-C6-C7-C8 49°; C7-C8-O9-C10 -158°; C8-O9-C10-F11 60°     3.07
4          C1-C2-C3-C4 -1°; C3-C4-C5-C6 -179°; C5-C6-C7-C8 51°; C7-C8-O9-C10 -165°; C8-O9-C10-F11 61°       3.09

CC/C=C/C=C/C=C\Oc1ccccc1:

conformer  shape                                                                                           relative energy (kcal/mol)
1          C1-C2-C3-C4 -117°; C3-C4-C5-C6 -179°; C5-C6-C7-C8 -178°; C7-C8-O9-C10 -154°; C8-O9-C10-C11 30°  0.00
2          C1-C2-C3-C4 -115°; C3-C4-C5-C6 -178°; C5-C6-C7-C8 -179°; C7-C8-O9-C10 151°; C8-O9-C10-C11 155°  0.03
3          C1-C2-C3-C4 0°; C3-C4-C5-C6 179°; C5-C6-C7-C8 179°; C7-C8-O9-C10 152°; C8-O9-C10-C11 153°       0.12